Conformers (calculated, gas phase, atoms numbered as in the SMILES, hydrogens last, from a machine-learned potential, ±0.4 kJ/mol)

C/N=C(/S)Cc1ccncc1

conformer: shape | ΔE (kJ/mol)
1: N2-C3-S4-H15 -1°; N2-C3-C5-C6 -66°; C3-C5-C6-C7 -36° | 0.0
2: N2-C3-S4-H15 0°; N2-C3-C5-C6 68°; C3-C5-C6-C7 47° | 0.2
3: N2-C3-S4-H15 -173°; N2-C3-C5-C6 112°; C3-C5-C6-C7 -40° | 5.8
4: N2-C3-S4-H15 -175°; N2-C3-C5-C6 105°; C3-C5-C6-C7 -30° | 5.8
5: N2-C3-S4-H15 176°; N2-C3-C5-C6 -91°; C3-C5-C6-C7 -174° | 6.5

C/N=C(\[SiH3])CC(=O)O

1: N2-C3-C5-C6 122°; C3-C5-C6-O7 11°; C5-C6-O8-H17 -179° | 0.0
2: N2-C3-C5-C6 -3°; C3-C5-C6-O7 -178°; C5-C6-O8-H17 -1°; hydrogen bond O8-H···N2 1.70 Å | 0.9
3: N2-C3-C5-C6 107°; C3-C5-C6-O7 -152°; C5-C6-O8-H17 179° | 7.4
4: N2-C3-C5-C6 122°; C3-C5-C6-O7 14°; C5-C6-O8-H17 3° | 18.7

C/N=C(\[SiH3])CC(C)=O

1: N2-C3-C5-C6 122°; C3-C5-C6-C7 -166° | 0.0
2: N2-C3-C5-C6 -97°; C3-C5-C6-C7 91° | 6.0
3: N2-C3-C5-C6 107°; C3-C5-C6-C7 -58° | 9.7
4: N2-C3-C5-C6 -105°; C3-C5-C6-C7 56° | 15.9

C/N=C(\[SiH3])CC(F)F

1: N2-C3-C5-C6 94°; C3-C5-C6-F7 177° | 0.0
2: N2-C3-C5-C6 106°; C3-C5-C6-F7 57° | 4.4